Relaxed molecules: calculated positions (Å); atoms in no particular order

| atom | x (Å) | y (Å) | z (Å) |
| --- | --- | --- | --- |
| H1 | -1.875 | 0.607 | -2.840 |
| H2 | 1.666 | 1.201 | 1.468 |
| H3 | 0.795 | -2.210 | -0.181 |
| C4 | -0.245 | 0.060 | 4.007 |
| H5 | -1.831 | -1.370 | 3.833 |
| C6 | -1.072 | -0.811 | 3.308 |
| C7 | 0.741 | 0.787 | 3.358 |
| C8 | 0.900 | 0.644 | 1.984 |
| C9 | -0.900 | -0.947 | 1.936 |
| Cl10 | -0.452 | 0.237 | 5.717 |
| H11 | -1.853 | 0.018 | -0.537 |
| H12 | 1.025 | -0.843 | -4.120 |
| H13 | -0.819 | 1.429 | -0.698 |
| C14 | -0.911 | 0.372 | -0.954 |
| H15 | -0.943 | -0.879 | -2.710 |
| C16 | 1.082 | 0.226 | -3.963 |
| C17 | 0.196 | 0.856 | -3.189 |
| H18 | 0.286 | 1.930 | -3.050 |
| H19 | 1.875 | 0.764 | -4.463 |
| H20 | 1.539 | 0.132 | -1.550 |
| H21 | 1.377 | 1.454 | 3.923 |
| C22 | -0.936 | 0.184 | -2.473 |
| C23 | 0.084 | -0.224 | 1.264 |
| C24 | 0.218 | -0.373 | -0.240 |
| O25 | 1.488 | 0.114 | -0.588 |
| O26 | 0.089 | -1.728 | -0.624 |
| H27 | -1.529 | -1.630 | 1.384 |

Bonds of each atom but hydrogen, with their lengths:
C4: C6 1.390, C7 1.386, Cl10 1.732
C6: C4 1.390, H5 1.079, C9 1.389
C7: C4 1.386, C8 1.391, H21 1.081
C8: H2 1.079, C7 1.391, C23 1.392
C9: C6 1.389, C23 1.394, H27 1.080
Cl10: C4 1.732
C14: H11 1.089, H13 1.091, C22 1.531, C24 1.530
C16: H12 1.082, C17 1.335, H19 1.081
C17: C16 1.335, H18 1.087, C22 1.499
C22: H1 1.093, C14 1.531, H15 1.089, C17 1.499
C23: C8 1.392, C9 1.394, C24 1.517
C24: C14 1.530, C23 1.517, O25 1.404, O26 1.414
O25: H20 0.964, C24 1.404
O26: H3 0.963, C24 1.414

Double bond: C16=C17
Aromatic bonds: C4:C6, C4:C7, C6:C9, C7:C8, C8:C23, C9:C23

SMILES: C=CCCC(O)(O)c1ccc(Cl)cc1

Atoms in the order of the SMILES: C16, C17, C22, C14, C24, O25, O26, C23, C9, C6, C4, Cl10, C7, C8


| atom | x (Å) | y (Å) | z (Å) |
| --- | --- | --- | --- |
| O1 | -0.788 | -2.421 | 0.629 |
| H2 | -1.204 | -2.798 | -1.573 |
| C3 | 0.158 | 0.764 | -0.884 |
| C4 | -0.099 | -0.265 | -0.059 |
| C5 | 0.624 | 1.667 | 0.237 |
| H6 | 1.195 | 0.052 | 1.699 |
| H7 | 1.670 | 1.965 | 0.190 |
| O8 | -0.875 | -1.892 | -1.553 |
| C9 | 0.325 | 0.464 | 1.193 |
| H10 | 0.063 | 0.895 | -1.951 |
| H11 | 0.008 | 2.548 | 0.406 |
| H12 | -0.466 | 0.640 | 1.919 |
| C13 | -0.612 | -1.621 | -0.256 |

Bonds of each atom but hydrogen, with their lengths:
O1: C13 1.206
C3: C4 1.344, C5 1.513, H10 1.079
C4: C3 1.344, C9 1.510, C13 1.463
C5: C3 1.513, H7 1.089, C9 1.565, H11 1.088
O8: H2 0.964, C13 1.351
C9: C4 1.510, C5 1.565, H6 1.088, H12 1.088
C13: O1 1.206, C4 1.463, O8 1.351

Double bonds: O1=C13, C3=C4

SMILES: O=C(O)C1=CCC1

Atoms in the order of the SMILES: O1, C13, O8, C4, C3, C5, C9